Calculated positions (Å) and forces (meV/Å, ±9), one bond to hydrogen stretched or pressed. Atoms in the order of the SMILES, hydrogens last

molecule	bond	relaxed length (Å)	length (Å)	force on H, away from its neighbour (meV/Å)	energy above the relaxed shape (meV)
c1ccc([C@@H]2N[C@@H]2C2CC2)cc1	C11–H24	1.081	1.297	-4201	554
C#C[C@H]1CC[C@@H](CO)CC1	C6–H17	1.096	1.206	-2477	151
C=CCCC(=O)C(=O)CCN	C9–H19	1.092	1.004	3731	151

## c1ccc([C@@H]2N[C@@H]2C2CC2)cc1

{"atoms": ["C", "C", "C", "C", "C", "N", "C", "C", "C", "C", "C", "C", "H", "H", "H", "H", "H", "H", "H", "H", "H", "H", "H", "H", "H"],
 "positions": [[1.14, -2.605, 1.716], [1.366, -2.631, 0.343], [1.372, -1.445, -0.383], [1.153, -0.224, 0.253], [1.178, 1.035, -0.541], [0.348, 2.148, -0.062], [0.006, 1.493, -1.333], [-1.272, 0.731, -1.389], [-2.059, 0.455, -0.146], [-2.569, 1.454, -1.145], [0.932, -0.204, 1.627], [0.925, -1.388, 2.356], [1.132, -3.525, 2.281], [1.533, -3.572, -0.16], [1.539, -1.468, -1.453], [2.149, 1.295, -0.951], [0.812, 3.03, -0.24], [0.242, 2.049, -2.234], [-1.289, -0.038, -2.15], [-1.661, 0.845, 0.777], [-2.558, -0.5, -0.076], [-3.42, 1.191, -1.754], [-2.501, 2.497, -0.87], [0.714, 0.935, 2.207], [0.749, -1.363, 3.422]],
 "forces": [[7.0, 39.0, -53.0], [4.0, 2.0, -1.0], [-5.0, -48.0, 49.0], [-51.0, 233.0, 129.0], [35.0, 61.0, -31.0], [8.0, 26.0, -40.0], [-12.0, 0.0, 0.0], [8.0, 16.0, -10.0], [-16.0, -27.0, 18.0], [1.0, -6.0, -18.0], [-627.0, 3277.0, 1682.0], [-32.0, 120.0, 156.0], [-3.0, 4.0, 14.0], [-3.0, -4.0, -7.0], [5.0, 20.0, 2.0], [-28.0, -16.0, 19.0], [-4.0, -25.0, 4.0], [1.0, -5.0, -12.0], [-10.0, -4.0, -2.0], [10.0, -2.0, 1.0], [11.0, 24.0, 0.0], [-4.0, 1.0, 9.0], [7.0, 1.0, 4.0], [694.0, -3680.0, -1905.0], [5.0, -9.0, -9.0]]}

## C#C[C@H]1CC[C@@H](CO)CC1

{"atoms": ["C", "C", "C", "C", "C", "C", "C", "O", "C", "C", "H", "H", "H", "H", "H", "H", "H", "H", "H", "H", "H", "H", "H", "H"],
 "positions": [[-0.956, 0.39, 3.848], [-0.895, 0.543, 2.654], [-0.786, 0.694, 1.203], [0.634, 1.109, 0.8], [0.749, 1.259, -0.714], [0.326, -0.004, -1.467], [1.355, -1.115, -1.301], [1.038, -2.277, -2.054], [-1.074, -0.442, -1.031], [-1.192, -0.597, 0.482], [-1.021, 0.26, 4.9], [-1.472, 1.487, 0.89], [1.334, 0.358, 1.17], [0.893, 2.047, 1.292], [1.772, 1.53, -0.983], [0.11, 2.086, -1.034], [0.289, 0.259, -2.643], [2.346, -0.735, -1.576], [1.412, -1.452, -0.268], [1.033, -2.036, -2.982], [-1.333, -1.38, -1.521], [-1.795, 0.309, -1.366], [-2.214, -0.86, 0.754], [-0.556, -1.411, 0.837]],
 "forces": [[-15.0, -8.0, 71.0], [9.0, 7.0, -76.0], [11.0, -14.0, 37.0], [-8.0, -44.0, 21.0], [-34.0, 49.0, -111.0], [-93.0, 488.0, -2095.0], [30.0, 27.0, -185.0], [11.0, -13.0, 49.0], [21.0, 39.0, -125.0], [30.0, 6.0, 27.0], [4.0, 6.0, -22.0], [-10.0, 9.0, -5.0], [-5.0, 2.0, -2.0], [2.0, 2.0, -12.0], [13.0, 4.0, -4.0], [17.0, -19.0, 8.0], [86.0, -557.0, 2412.0], [-34.0, -11.0, 14.0], [-22.0, 10.0, 19.0], [-4.0, 25.0, -13.0], [-5.0, -3.0, 0.0], [2.0, -8.0, 5.0], [-4.0, -2.0, -9.0], [-2.0, 8.0, -5.0]]}

## C=CCCC(=O)C(=O)CCN

{"atoms": ["C", "C", "C", "C", "C", "O", "C", "O", "C", "C", "N", "H", "H", "H", "H", "H", "H", "H", "H", "H", "H", "H", "H", "H"],
 "positions": [[0.956, -0.079, 2.184], [-0.34, 0.104, 2.441], [-1.441, -0.666, 1.779], [-2.29, 0.234, 0.866], [-1.432, 1.002, -0.104], [-1.453, 2.206, -0.222], [-0.505, 0.185, -1.013], [-0.826, -0.946, -1.313], [0.735, 0.871, -1.508], [1.617, -0.042, -2.338], [2.109, -1.149, -1.518], [1.295, -0.828, 1.478], [1.712, 0.523, 2.668], [-0.638, 0.88, 3.138], [-1.021, -1.484, 1.196], [-2.101, -1.104, 2.529], [-2.988, -0.383, 0.296], [-2.854, 0.966, 1.441], [1.232, 1.211, -0.705], [0.418, 1.755, -2.067], [2.475, 0.532, -2.686], [1.062, -0.373, -3.221], [1.368, -1.829, -1.403], [2.868, -1.62, -1.989]],
 "forces": [[-21.0, 6.0, -2.0], [31.0, 8.0, 10.0], [-11.0, 12.0, -8.0], [-13.0, -6.0, -15.0], [2.0, -13.0, 17.0], [12.0, 9.0, -5.0], [-30.0, 16.0, -70.0], [-30.0, -58.0, -2.0], [-1767.0, -1150.0, -2815.0], [-36.0, -6.0, -54.0], [-19.0, 4.0, 21.0], [1.0, 5.0, 7.0], [0.0, -8.0, -3.0], [0.0, -7.0, -9.0], [8.0, -10.0, -4.0], [-2.0, -6.0, 3.0], [8.0, 7.0, 15.0], [-5.0, -1.0, 4.0], [1874.0, 1264.0, 2969.0], [-25.0, -56.0, -42.0], [-1.0, -1.0, 5.0], [11.0, -14.0, -15.0], [14.0, 6.0, -5.0], [1.0, -2.0, -3.0]]}